**Computed conformers (gas phase, atoms numbered as in the SMILES, hydrogens last, ±0.4 kJ/mol)**

CC(C)(C)C[C@H](O)CC(N)=O

conformer: shape | energy above the lowest (kJ/mol)
1: C1-C2-C5-C6 -163°; C2-C5-C6-O7 -60°; C5-C6-O7-H24 -176°; C5-C6-C8-C9 -176°; C6-C8-C9-N10 156°; hydrogen bond O7-H···O11 1.94 Å | 0.00
2: C1-C2-C5-C6 65°; C2-C5-C6-O7 -71°; C5-C6-O7-H24 -75°; C5-C6-C8-C9 61°; C6-C8-C9-N10 -139°; hydrogen bond O7-H···O11 1.97 Å | 4.33
3: C1-C2-C5-C6 -55°; C2-C5-C6-O7 -140°; C5-C6-O7-H24 -178°; C5-C6-C8-C9 -176°; C6-C8-C9-N10 156°; hydrogen bond O7-H···O11 1.99 Å | 4.92
4: C1-C2-C5-C6 53°; C2-C5-C6-O7 -83°; C5-C6-O7-H24 57°; C5-C6-C8-C9 -170°; C6-C8-C9-N10 -43°; hydrogen bond N10-H···O7 2.02 Å | 9.05
5: C1-C2-C5-C6 -56°; C2-C5-C6-O7 -141°; C5-C6-O7-H24 -74°; C5-C6-C8-C9 61°; C6-C8-C9-N10 -144°; hydrogen bond O7-H···O11 1.96 Å | 9.29

CC(=O)NCBc1ccncc1

1: C1-C2-N4-C5 -179°; C2-N4-C5-B6 180°; N4-C5-B6-C7 179°; C5-B6-C7-C8 177° | 0.00
2: C1-C2-N4-C5 179°; C2-N4-C5-B6 106°; N4-C5-B6-C7 -24°; C5-B6-C7-C8 153° | 4.25
3: C1-C2-N4-C5 -178°; C2-N4-C5-B6 104°; N4-C5-B6-C7 -93°; C5-B6-C7-C8 2° | 5.83

C=C[C@H](CC(=O)O)N/C=C/CC#N

1: C1-C2-C3-C4 -115°; C2-C3-C4-C5 -64°; C3-C4-C5-O6 -16°; C4-C5-O7-H20 178°; C2-C3-N8-C9 -70°; hydrogen bond N8-H···O6 2.16 Å | 0.00
2: C1-C2-C3-C4 -115°; C2-C3-C4-C5 177°; C3-C4-C5-O6 11°; C4-C5-O7-H20 -179°; C2-C3-N8-C9 -58°; hydrogen bond N8-H···O6 2.16 Å | 0.89
3: C1-C2-C3-C4 -114°; C2-C3-C4-C5 176°; C3-C4-C5-O6 15°; C4-C5-O7-H20 -178°; C2-C3-N8-C9 -59°; hydrogen bond N8-H···O6 2.15 Å | 3.51
4: C1-C2-C3-C4 -117°; C2-C3-C4-C5 -64°; C3-C4-C5-O6 -12°; C4-C5-O7-H20 178°; C2-C3-N8-C9 -69°; hydrogen bond N8-H···O6 2.21 Å | 3.51
5: C1-C2-C3-C4 -111°; C2-C3-C4-C5 174°; C3-C4-C5-O6 -50°; C4-C5-O7-H20 -173°; C2-C3-N8-C9 -168°; hydrogen bond O7-H···N13 2.25 Å | 4.20

C=C[C@H](CC(=O)O)N/C=C\CC#N

1: C1-C2-C3-C4 -116°; C2-C3-C4-C5 175°; C3-C4-C5-O6 -85°; C4-C5-O7-H20 -166°; C2-C3-N8-C9 -72° | 0.00
2: C1-C2-C3-C4 121°; C2-C3-C4-C5 -65°; C3-C4-C5-O6 -30°; C4-C5-O7-H20 177°; C2-C3-N8-C9 -72°; hydrogen bond N8-H···O6 2.11 Å | 4.49
3: C1-C2-C3-C4 0°; C2-C3-C4-C5 177°; C3-C4-C5-O6 1°; C4-C5-O7-H20 180°; C2-C3-N8-C9 65° | 4.87
4: C1-C2-C3-C4 -108°; C2-C3-C4-C5 -65°; C3-C4-C5-O6 -13°; C4-C5-O7-H20 177°; C2-C3-N8-C9 -171°; hydrogen bond N8-H···O6 2.22 Å | 6.54
5: C1-C2-C3-C4 -114°; C2-C3-C4-C5 -86°; C3-C4-C5-O6 -128°; C4-C5-O7-H20 -167°; C2-C3-N8-C9 -171°; hydrogen bond O7-H···N13 2.27 Å | 8.46

OC/C=C\[C@H]1C[C@H]1c1ccncc1

1: H14-O1-C2-C3 52°; O1-C2-C3-C4 -121°; C3-C4-C5-C6 150°; C6-C7-C8-C9 146° | 0.00
2: H14-O1-C2-C3 48°; O1-C2-C3-C4 63°; C3-C4-C5-C6 147°; C6-C7-C8-C9 153° | 2.10
3: H14-O1-C2-C3 38°; O1-C2-C3-C4 54°; C3-C4-C5-C6 -178°; C6-C7-C8-C9 1° | 2.70
4: H14-O1-C2-C3 55°; O1-C2-C3-C4 -123°; C3-C4-C5-C6 62°; C6-C7-C8-C9 20° | 4.86
5: H14-O1-C2-C3 -171°; O1-C2-C3-C4 -136°; C3-C4-C5-C6 -135°; C6-C7-C8-C9 -157° | 5.38

OC/C=C\[C@H]1C[C@@H]1c1ccncc1

1: H14-O1-C2-C3 53°; O1-C2-C3-C4 -121°; C3-C4-C5-C6 149°; C6-C7-C8-C9 -31° | 0.00
2: H14-O1-C2-C3 48°; O1-C2-C3-C4 58°; C3-C4-C5-C6 155°; C6-C7-C8-C9 -98° | 5.41
3: H14-O1-C2-C3 -53°; O1-C2-C3-C4 125°; C3-C4-C5-C6 -131°; C6-C7-C8-C9 -29° | 6.07
4: H14-O1-C2-C3 -53°; O1-C2-C3-C4 122°; C3-C4-C5-C6 146°; C6-C7-C8-C9 -128° | 6.57
5: H14-O1-C2-C3 57°; O1-C2-C3-C4 -129°; C3-C4-C5-C6 61°; C6-C7-C8-C9 -35° | 8.21